Conformers of C=C[C@@H]1O[C@@H]1C (computed, gas phase, atoms numbered as in the SMILES, hydrogens last, ±0.4 kJ/mol):

| conformer | shape | ΔE (kJ/mol) |
| --- | --- | --- |
| 1 | C1-C2-C3-O4 -3° | 0.00 |
| 2 | C1-C2-C3-O4 -142° | 0.40 |

14
C=C[C@@H]1O[C@@H]1C conformer 1, 0.00 kJ/mol
C 1.058 1.758 -0.081
C 0.011 1.327 0.620
C -0.125 -0.047 1.147
O 0.909 -0.980 0.833
C -0.395 -1.220 0.296
C -0.538 -1.147 -1.190
H 1.109 2.777 -0.435
H 1.881 1.094 -0.303
H -0.804 2.001 0.858
H -0.467 -0.108 2.176
H -0.905 -2.050 0.776
H -0.038 -0.267 -1.586
H -0.103 -2.033 -1.649
H -1.593 -1.106 -1.463

14
C=C[C@@H]1O[C@@H]1C conformer 2, 0.40 kJ/mol
C -1.294 1.584 1.411
C -0.947 0.706 0.470
C 0.341 0.782 -0.239
O 0.333 0.447 -1.639
C 1.057 -0.398 -0.744
C 0.571 -1.805 -0.584
H -0.638 2.400 1.685
H -2.238 1.510 1.929
H -1.620 -0.093 0.192
H 0.937 1.658 -0.006
H 2.134 -0.292 -0.840
H -0.512 -1.846 -0.510
H 1.000 -2.249 0.314
H 0.877 -2.405 -1.439